**Bond strengths (computed, isolated molecules, 298.15 K, some bonds left out, ±0.5 kcal/mol)**

c1cnc2ncoc2c1

bond,radicals formed,bond dissociation enthalpy (kcal/mol)
C-H,[c]1ccc2ocnc2n1 + [H],108.6
C-H,[c]1cnc2ncoc2c1 + [H],114.0
C-H,[c]1ccnc2ncoc12 + [H],114.1
C-H,[c]1nc2ncccc2o1 + [H],118.0

C#Cn1ccc(Cl)c1

bond,radicals formed,bond dissociation enthalpy (kcal/mol)
C-Cl,C#Cn1c[c]cc1 + [Cl],100.9
C-N,[C]#C + ClC1=C[N]C=C1,107.1
C-H,C#Cn1c[c]c(Cl)c1 + [H],121.2
C-H,C#Cn1[c]cc(Cl)c1 + [H],121.4
C-H,C#Cn1[c]c(Cl)cc1 + [H],123.0
C-H,[C]#Cn1ccc(Cl)c1 + [H],124.1

CC(=O)C#CCC(C)(C)C

bond,radicals formed,bond dissociation enthalpy (kcal/mol)
C-C,[CH2]C#CC(C)=O + C[C](C)C,76.4
C-C,[CH3] + CC(C)(C)CC#C[C]=O,83.5
C-H,CC(=O)C#C[CH]C(C)(C)C + [H],88.4
C-C,C[C](C)CC#CC(C)=O + [CH3],89.0
C-H,[CH2]C(=O)C#CCC(C)(C)C + [H],96.1
C-H,[CH2]C(C)(C)CC#CC(C)=O + [H],102.8
C-C,C[C]=O + [C]#CCC(C)(C)C,116.0
C-C,[C]#CC(C)=O + [CH2]C(C)(C)C,126.9

O=Cc1cc(Br)[nH]n1

bond,radicals formed,bond dissociation enthalpy (kcal/mol)
C-Br,O=Cc1c[c][nH]n1 + [Br],85.7
C-H,O=[C]c1cc(Br)[nH]n1 + [H],92.3
C-C,[CH]=O + Brc1c[c]n[nH]1,103.4
N-H,O=CC1=N[N]C(Br)=C1 + [H],106.3
C-H,O=Cc1[c]c(Br)[nH]n1 + [H],123.1

CCNC(=O)NCC(=O)OC

bond,radicals formed,bond dissociation enthalpy (kcal/mol)
C-H,CCNC(=O)N[CH]C(=O)OC + [H],83.0
C-C,[CH3] + [CH2]NC(=O)NCC(=O)OC,83.8
C-N,CCNC([NH])=O + [CH2]C(=O)OC,86.7
C-C,[CH2]NC(=O)NCC + CO[C]=O,87.5
C-N,[CH2]C + COC(=O)CNC([NH])=O,91.0
C-H,C[CH]NC(=O)NCC(=O)OC + [H],93.5
C-N,CCN[C]=O + COC(=O)C[NH],94.3
C-N,CC[NH] + COC(=O)CN[C]=O,94.6
C-H,[CH2]OC(=O)CNC(=O)NCC + [H],100.1
C-O,CCNC(=O)NC[C]=O + C[O],101.1
N-H,CC[N]C(=O)NCC(=O)OC + [H],102.1
C-H,[CH2]CNC(=O)NCC(=O)OC + [H],102.2
N-H,CCNC(=O)[N]CC(=O)OC + [H],104.6

Cc1nc(N(C)C2CC(Cl)C(NN)CS2)c2cncc(N)c2n1

bond,radicals formed,bond dissociation enthalpy (kcal/mol)
N-N,Cc1nc(N(C)C2CC(Cl)C([NH])CS2)c2cncc(N)c2n1 + [NH2],66.9
C-N,Cc1nc(N(C)C2CC(Cl)[CH]CS2)c2cncc(N)c2n1 + [NH]N,68.2
C-N,C[N]c1nc(C)nc2c(N)cncc12 + NNC1CS[CH]CC1Cl,70.3
C-N,Cc1nc([N]C2CC(Cl)C(NN)CS2)c2cncc(N)c2n1 + [CH3],73.0
N-H,Cc1nc(N(C)C2CC(Cl)C(N[NH])CS2)c2cncc(N)c2n1 + [H],82.1
N-H,Cc1nc(N(C)C2CC(Cl)C([N]N)CS2)c2cncc(N)c2n1 + [H],82.6
C-H,Cc1nc(N(C)[C]2CC(Cl)C(NN)CS2)c2cncc(N)c2n1 + [H],87.3
C-Cl,Cc1nc(N(C)C2C[CH]C(NN)CS2)c2cncc(N)c2n1 + [Cl],87.6
N-H,Cc1nc(N(C)C2CC(Cl)C(NN)CS2)c2cncc([NH])c2n1 + [H],90.7
C-H,[CH2]c1nc(N(C)C2CC(Cl)C(NN)CS2)c2cncc(N)c2n1 + [H],92.1
C-N,Cc1n[c]c2cncc(N)c2n1 + C[N]C1CC(Cl)C(NN)CS1,92.9
C-H,Cc1nc(N(C)C2CC(Cl)C(NN)[CH]S2)c2cncc(N)c2n1 + [H],93.4
C-H,[CH2]N(c1nc(C)nc2c(N)cncc12)C1CC(Cl)C(NN)CS1 + [H],93.8
C-H,Cc1nc(N(C)C2C[C](Cl)C(NN)CS2)c2cncc(N)c2n1 + [H],97.6
C-H,Cc1nc(N(C)C2[CH]C(Cl)C(NN)CS2)c2cncc(N)c2n1 + [H],97.7
C-C,[CH3] + CN(c1n[c]nc2c(N)cncc12)C1CC(Cl)C(NN)CS1,102.3
C-H,Cc1nc(N(C)C2CC(Cl)C(NN)CS2)c2[c]ncc(N)c2n1 + [H],103.3
C-H,Cc1nc(N(C)C2CC(Cl)C(NN)CS2)c2cn[c]c(N)c2n1 + [H],107.8
C-N,Cc1nc(N(C)C2CC(Cl)C(NN)CS2)c2cnc[c]c2n1 + [NH2],109.3